Reaction energies (calculated, isolated molecules, 298.15 K, machine-learned potential, ±0.6 kcal/mol):

reaction: reaction enthalpy (kcal/mol) | Gibbs energy of reaction (kcal/mol)
- COC(O)CCC(C)(O)O = COC(O)CCC(C)=O + water (O): 4.2 | -7.7
- COC(O)CCC(C)(O)OC = COC(O)CCC(C)=O + methanol (CO): 6.0 | -7.4
- CCC(O)OC + chloromethane (CCl) = COC(O)CCCl + methane (C): -4.5 | -2.7
- COC(=O)CCCl + hydrogen ([H][H]) = COC(O)CCCl: -2.3 | 7.3